Conformers, calculated (isolated molecules, atoms numbered as in the SMILES, hydrogens last, machine-learned potential, ±0.4 kJ/mol)

**C[C@H]1S[C@@](N)(S(N)(=O)=O)[C@H]2CCNC[C@H]2[C@H]1[Si](C)(C)C**

conformer: shape | ΔE (kJ/mol)
1: S3-C4-N5-H25 56°; S3-C4-S6-N7 -52°; C4-S6-N7-H27 -141°; C15-C16-Si17-C18 -58°; C1 on C2 axial; N5 on C4 equatorial; S6 on C4 axial; C11 on C10 equatorial; C14 on C15 axial; Si17 on C16 equatorial; C4 on C10 axial; C16 on C15 equatorial | 0.00
2: S3-C4-N5-H25 -63°; S3-C4-S6-N7 -55°; C4-S6-N7-H27 -141°; C15-C16-Si17-C18 -59°; C1 on C2 axial; N5 on C4 equatorial; S6 on C4 axial; C11 on C10 equatorial; C14 on C15 axial; Si17 on C16 equatorial; C4 on C10 axial; C16 on C15 equatorial | 2.03
3: S3-C4-N5-H25 171°; S3-C4-S6-N7 -66°; C4-S6-N7-H27 114°; C15-C16-Si17-C18 -47° | 12.18
4: S3-C4-N5-H25 -70°; S3-C4-S6-N7 -169°; C4-S6-N7-H27 82°; C15-C16-Si17-C18 -55°; C1 on C2 axial; N5 on C4 equatorial; S6 on C4 axial; C11 on C10 equatorial; C14 on C15 axial; Si17 on C16 equatorial; C4 on C10 axial; C16 on C15 equatorial | 14.08
5: S3-C4-N5-H25 177°; S3-C4-S6-N7 -43°; C4-S6-N7-H27 63°; C15-C16-Si17-C18 63° | 16.43

**C[C@H]1S[C@@](N)(S(N)(=O)=O)[C@H]2CCNC[C@@H]2[C@H]1[Si](C)(C)C**

1: S3-C4-N5-H25 176°; S3-C4-S6-N7 -41°; C4-S6-N7-H27 -63°; C15-C16-Si17-C18 44°; C1 on C2 axial; N5 on C4 equatorial; S6 on C4 axial; C11 on C10 equatorial; C14 on C15 equatorial; Si17 on C16 equatorial; C4 on C10 equatorial; C16 on C15 equatorial | 0.00
2: S3-C4-N5-H25 -57°; S3-C4-S6-N7 -46°; C4-S6-N7-H27 68°; C15-C16-Si17-C18 -26° | 3.36
3: S3-C4-N5-H25 -57°; S3-C4-S6-N7 -46°; C4-S6-N7-H27 68°; C15-C16-Si17-C18 -141° | 4.15
4: S3-C4-N5-H25 155°; S3-C4-S6-N7 -39°; C4-S6-N7-H27 -75°; C15-C16-Si17-C18 165°; C1 on C2 axial; N5 on C4 equatorial; S6 on C4 axial; C11 on C10 equatorial; C14 on C15 equatorial; Si17 on C16 equatorial; C4 on C10 equatorial; C16 on C15 equatorial; hydrogen bond N5-H···O9 2.28 Å | 7.96

**C[C@H]1S[C@H](N)N[C@]1(N[C@@H](CN)C1(O)CCC1)S(N)(=O)=O**

1: S3-C4-N5-H26 -51°; N6-C7-N8-C9 -16°; C7-N8-C9-C10 152°; N8-C9-C10-N11 -169°; C9-C10-N11-H33 53°; hydrogen bond N5-H···O19 2.21 Å; hydrogen bond O13-H···O20 1.93 Å | 0.00
2: S3-C4-N5-H26 174°; N6-C7-N8-C9 -60°; C7-N8-C9-C10 83°; N8-C9-C10-N11 -90°; C9-C10-N11-H33 -174°; hydrogen bond N6-H···N11 2.01 Å; hydrogen bond N8-H···O13 2.11 Å; hydrogen bond N18-H···O13 2.25 Å | 0.29
3: S3-C4-N5-H26 -39°; N6-C7-N8-C9 178°; C7-N8-C9-C10 107°; N8-C9-C10-N11 -80°; C9-C10-N11-H33 96°; hydrogen bond N6-H···O20 2.29 Å; hydrogen bond N11-H···O19 2.15 Å; hydrogen bond N18-H···N11 1.95 Å | 2.17
4: S3-C4-N5-H26 174°; N6-C7-N8-C9 -29°; C7-N8-C9-C10 82°; N8-C9-C10-N11 41°; C9-C10-N11-H33 -62°; hydrogen bond N11-H···O13 2.27 Å | 3.68

**C[C@H]1S[C@H](NC(=O)Nc2[nH]ccc2CCO)[C@@]2(F)SC[C@@]12C**

1: S3-C4-N5-C6 81°; C4-N5-C6-O7 -8°; N5-C6-N8-C9 -176°; C6-N8-C9-N10 8°; C12-C13-C14-C15 101°; hydrogen bond N8-H···O16 2.23 Å; hydrogen bond N10-H···O7 2.06 Å | 0.00
2: S3-C4-N5-C6 -69°; C4-N5-C6-O7 6°; N5-C6-N8-C9 -177°; C6-N8-C9-N10 7°; C12-C13-C14-C15 111°; hydrogen bond N8-H···O16 1.94 Å; hydrogen bond N10-H···O7 2.05 Å | 1.07
3: S3-C4-N5-C6 92°; C4-N5-C6-O7 13°; N5-C6-N8-C9 178°; C6-N8-C9-N10 -7°; C12-C13-C14-C15 -110°; hydrogen bond N8-H···O16 1.96 Å; hydrogen bond N10-H···O7 2.05 Å | 4.99
4: S3-C4-N5-C6 89°; C4-N5-C6-O7 11°; N5-C6-N8-C9 178°; C6-N8-C9-N10 4°; C12-C13-C14-C15 -142°; hydrogen bond N8-H···O16 1.84 Å; hydrogen bond N10-H···O7 2.01 Å | 6.85
5: S3-C4-N5-C6 -60°; C4-N5-C6-O7 -131°; N5-C6-N8-C9 -179°; C6-N8-C9-N10 13°; C12-C13-C14-C15 114°; hydrogen bond N10-H···O7 2.03 Å | 17.23